Geometry, calculated (isolated molecules, Å, at the energy minimum)

**C#Cc1cccc(S(=O)(=O)NCOC(C)=O)c1, C11H11NO4S**

28
C#Cc1cccc(S(=O)(=O)NCOC(C)=O)c1 C11H11NO4S
H -0.1326 -2.8443 -1.0075
H 0.7807 0.2136 2.0502
H 0.2838 1.4392 -1.5027
O 1.7242 -0.7553 -0.9113
C -0.8408 -0.6556 0.9511
H -2.5657 -1.2917 -0.1567
C 0.1500 2.8141 1.8330
C -2.0120 -0.4471 0.2280
C 1.7704 -2.1536 -0.5723
C 0.7672 3.7480 2.2835
C -2.4613 0.8536 0.0333
H 0.5408 1.1959 -3.2449
C 0.9419 1.0056 -2.2559
N 0.5011 -2.7150 -0.2307
H 1.3093 4.5673 2.6860
O 0.7649 -2.2725 2.1684
O 0.4989 -1.3193 -2.7052
C 1.0178 -0.4696 -2.0235
S -0.2472 -2.3073 1.1661
H 2.1683 -2.7082 -1.4166
H 1.9229 1.4590 -2.1403
H 2.4295 -2.2077 0.2855
O -1.3878 -3.1548 1.2492
C -0.1212 0.4025 1.4873
H -3.3705 1.0314 -0.5221
C -1.7521 1.9255 0.5605
H -2.1011 2.9376 0.4150
C -0.5794 1.7087 1.2928

Rotational constants (GHz): 0.558, 0.382, 0.312

**O=C(O)c1cccc(C(=O)Oc2ccc(CO)cc2)n1, C14H11NO5**

31
O=C(O)c1cccc(C(=O)Oc2ccc(CO)cc2)n1 C14H11NO5
H -3.2937 0.2432 -1.6901
H -3.6009 3.7874 2.5962
O -4.2068 0.3917 -1.9935
H 2.2484 -3.7274 0.0282
C -1.7332 1.5793 0.8523
H 0.1056 -2.4687 0.2486
C 2.1782 0.1043 -0.4986
H 5.0431 -3.0466 0.4581
C 1.0296 -1.9627 0.0095
H -1.3010 2.7736 2.5681
H 4.2584 -3.7198 -2.1458
C -3.8108 1.7415 -0.0733
O 4.5852 -3.9435 -1.2717
H -5.2332 3.0668 0.8104
O -0.2088 0.0605 -0.1091
C 2.2262 -2.6558 -0.1130
C 1.0254 -0.5902 -0.1795
C -4.2287 2.6761 0.8670
N -2.5954 1.1977 -0.0899
H 4.2779 -0.0750 -0.8736
C 3.3685 -0.6047 -0.6212
C 4.7050 -2.7397 -0.5309
H 5.4738 -2.0891 -0.9561
O -5.8731 1.6791 -1.2563
C -0.3601 0.9807 0.8602
H 2.1467 1.1730 -0.6483
C 3.4074 -1.9824 -0.4238
C -3.3231 3.0652 1.8427
C -4.7453 1.2797 -1.1578
O 0.4842 1.2964 1.6541
C -2.0496 2.5094 1.8371

Rotational constants (GHz): 0.857, 0.133, 0.119

**CCOC(=O)[C@H](N)Cc1ccccc1, C11H15NO2**

29
CCOC(=O)[C@H](N)Cc1ccccc1 C11H15NO2
C 0.7543 0.0209 1.6656
C -0.2728 -2.5452 1.4119
H 2.0394 0.7598 -1.1797
O 0.3285 2.5259 -0.8404
H 1.0817 -1.4180 -3.1159
H -2.7841 2.7509 -1.3392
C 1.5970 -1.0798 1.7826
H 1.7383 -3.2224 1.7502
C 1.7297 -1.0538 -2.3212
H 1.1563 1.0218 1.7623
C 1.0857 -2.3661 1.6537
C -0.3465 1.5283 -0.9219
H 2.6501 -0.9334 1.9794
N -2.5282 2.5791 -0.3757
O 0.0396 0.4047 -1.5314
H -2.1664 -1.5878 1.1046
H -2.4876 0.8726 1.6404
C -1.7155 1.3801 -0.2792
H 2.7630 -1.1280 -2.6568
C -1.1101 -1.4426 1.2940
C 1.4080 0.3778 -1.9799
H 1.5066 1.0419 -2.8374
H -1.9696 3.3737 -0.0849
H -1.0741 1.9225 1.6872
H -0.6788 -3.5427 1.3187
H 1.5992 -1.6871 -1.4453
C -1.5030 1.0413 1.2061
C -0.6072 -0.1474 1.4155
H -2.2336 0.5529 -0.7631

Rotational constants (GHz): 0.893, 0.607, 0.442

**C[Si](C)(C)[C@H]1CCN(C(F)F)[C@@H]2C[C@@H]12, C10H19F2NSi**

33
C[Si](C)(C)[C@H]1CCN(C(F)F)[C@@H]2C[C@@H]12 C10H19F2NSi
H 1.5322 -1.7487 1.1465
H 0.9423 -0.5368 -4.1382
H 1.4027 0.5995 1.3071
H -2.6940 0.4745 -0.1402
H 1.7385 0.9572 -0.9814
H 0.0075 -1.8945 0.3032
C 0.0233 -0.0343 -1.7007
Si -0.9732 0.4489 1.6686
C 0.6988 0.8387 -0.6976
H -0.7138 -1.6025 3.0421
H -1.1195 1.8251 -1.6801
H -1.2166 2.8507 1.1258
H 2.6533 -1.0203 -0.9506
H -0.9071 -0.4466 -1.3346
H -2.0375 2.4665 2.6395
C 1.6924 -1.5417 -0.9828
H -2.4224 -1.1721 0.4369
H -0.2831 2.6410 2.6054
C -2.4983 -0.1287 0.7475
C -0.1068 1.4688 -1.8122
F 2.5866 0.1087 -3.2151
F 2.2690 -1.9800 -3.7058
H 0.4881 2.0410 -2.5087
H 1.8938 -2.6045 -1.0987
N 0.8930 -1.0902 -2.1630
C 0.6036 0.1957 0.6739
H -3.3710 -0.0450 1.3982
C 1.5998 -0.8634 -3.3368
H 0.0508 -0.2219 3.8283
C -1.1431 2.2696 2.0464
C 0.9313 -1.3106 0.3485
C -0.8193 -0.5363 3.2499
H -1.7015 -0.4076 3.8788

Rotational constants (GHz): 1.325, 0.325, 0.301

**C(=C\[C@H]1CCc2cnoc21)/c1ccccn1, C13H12N2O**

28
C(=C\[C@H]1CCc2cnoc21)/c1ccccn1 C13H12N2O
C 1.6637 2.3568 -3.0669
H 1.8109 -0.6615 -4.2132
C -1.8603 -1.6846 3.4229
C -0.8625 -0.1777 2.0184
C -2.4074 -0.6819 4.2185
C -0.0396 0.0870 0.8311
H -3.0120 -0.9368 5.0762
H 0.8850 -2.2478 -2.6305
H -2.5521 1.4510 4.4630
H -2.0378 -2.7257 3.6616
H -0.4649 -1.1737 -2.2807
H 0.1251 -0.1743 -4.3255
H 0.3182 -1.9080 0.3512
C 1.3298 0.9869 -2.9248
C -1.3665 0.8930 2.7604
C 0.9651 -0.2770 -3.6408
H 2.2822 -1.1228 -1.0347
C 1.5051 0.7643 -1.6076
C 0.4937 -0.8751 0.0726
H 0.1269 1.1298 0.5893
N 2.0003 2.8933 -1.9156
H 1.6711 2.9927 -3.9367
H -1.1399 1.9059 2.4583
N -1.1081 -1.4555 2.3497
C 0.6112 -1.2109 -2.4481
C 1.3043 -0.6450 -1.1626
O 1.9092 1.8601 -0.9611
C -2.1509 0.6373 3.8755

Rotational constants (GHz): 1.331, 0.253, 0.222